**Computed electron affinities of radicals (isolated molecules, 298.15 K, machine-learned potential, ±0.5 kcal/mol)**

radical: anion | electron affinity (kcal/mol)
NC(F)CB([O])O: NC(F)CB([O-])O | 76.9
CS[C](O)C(=O)CBr: CS[C-](O)C(=O)CBr | 47.8
CSC(O)C(=O)[CH]Br: CSC(O)C(=O)[CH-]Br | 62.8
[CH2]C(=O)CCC(O)C#N: [CH2-]C(=O)CCC(O)C#N | 65.1
CC(=O)[CH]CC(O)C#N: CC(=O)[CH-]CC(O)C#N | 63.5
CC(=O)CC[C](O)C#N: CC(=O)CC[C-](O)C#N | 26.6
CC(=O)CCC([O])C#N: CC(=O)CCC([O-])C#N | 70.5
Cn1ncc([N]O)n1: Cn1ncc([N-]O)n1 | 33.4
Cn1ncc(N[O])n1: Cn1ncc(N[O-])n1 | 22.2
[CH2]C(=O)OC(C)C(C)=O: [CH2-]C(=O)OC(C)C(C)=O | 49.6
[CH2]C(=O)C(C)OC(C)=O: [CH2-]C(=O)C(C)OC(C)=O | 49.0
CC1C[C](F)C(=O)O1: CC1C[C-](F)C(=O)O1 | 39.1